Vibrations, computed (gas phase, harmonic)

**CCC(C)(C)Cl, C5H11Cl**

Harmonic vibrations (cm^-1): 106, 210, 236, 263, 294, 303, 332, 370, 397, 490, 582, 784, 818, 940, 954, 1014, 1024, 1084, 1094, 1187, 1230, 1267, 1326, 1382, 1408, 1419, 1424, 1477, 1488, 1494, 1501, 1508, 1514, 1522, 3024, 3036, 3040, 3049, 3077, 3115, 3119, 3122, 3131, 3136, 3145
Zero-point energy: 397.4 kJ/mol
Entropy at 298.15 K (vibrations below 60 cm^-1 counted as 60): 354.9 J/(mol K)
Rotational constants (GHz): 3.068, 2.420, 1.950

**CCC(C)(C)F, C5H11F**

Harmonic vibrations (cm^-1): 95, 202, 216, 244, 277, 338, 364, 403, 451, 528, 740, 784, 893, 940, 955, 1005, 1017, 1084, 1095, 1220, 1249, 1282, 1337, 1390, 1411, 1419, 1422, 1476, 1489, 1495, 1502, 1510, 1515, 1524, 3037, 3045, 3049, 3051, 3080, 3121, 3125, 3129, 3132, 3133, 3144
Zero-point energy: 400.3 kJ/mol
Entropy at 298.15 K (vibrations below 60 cm^-1 counted as 60): 348.3 J/(mol K)
Rotational constants (GHz): 4.606, 2.633, 2.570